## Electron affinities of radicals (computed, isolated molecules, 298.15 K, ±0.5 kcal/mol)

radical	anion	electron affinity (kcal/mol)
O=C[CH]CC(=O)Br	O=C[CH-]CC(=O)Br	57.5
O=CC[CH]C(=O)Br	O=CC[CH-]C(=O)Br	69.5
O=C[CH]CC(=O)C(F)F	O=C[CH-]CC(=O)C(F)F	60.3
O=CC[CH]C(=O)C(F)F	O=CC[CH-]C(=O)C(F)F	62.8
O=CCCC(=O)[C](F)F	O=CCCC(=O)[C-](F)F	47.1
O=C[CH]CC(=O)C=O	O=C[CH-]CC(=O)C=O	60.3
O=CC[CH]C(=O)C=O	O=CC[CH-]C(=O)C=O	63.5
O=CC[CH]C(=O)S	O=CC[CH-]C(=O)S	58.1
O=CCCC(=O)[S]	O=CCCC(=O)[S-]	72.4
C=C[CH]C(=O)CC(=O)S	C=C[CH-]C(=O)CC(=O)S	52.8
C=CCC(=O)[CH]C(=O)S	C=CCC(=O)[CH-]C(=O)S	75.5
C=CCC(=O)CC(=O)[S]	C=CCC(=O)CC(=O)[S-]	75.9
CC#CC(=O)[CH]C(=O)O	CC#CC(=O)[CH-]C(=O)O	77.9
CC#CC(=O)CC([O])=O	CC#CC(=O)CC(=O)[O-]	87.3
[CH2]C(=O)C(=O)CC(N)=O	[CH2-]C(=O)C(=O)CC(N)=O	69.8
CC(=O)C(=O)[CH]C(N)=O	CC(=O)C(=O)[CH-]C(N)=O	74.2
CC(=O)C(=O)CC([NH])=O	CC(=O)C(=O)CC([NH-])=O	80.4
[CH2]C(=O)CC(=O)Br	[CH2-]C(=O)CC(=O)Br	57.2
CC(=O)[CH]C(=O)Br	CC(=O)[CH-]C(=O)Br	83.6
[CH2]C(=O)CC(=O)C1CC1	[CH2-]C(=O)CC(=O)C1CC1	51.5
CC(=O)[CH]C(=O)C1CC1	CC(=O)[CH-]C(=O)C1CC1	65.0
CC(=O)CC(=O)[C]1CC1	CC(=O)CC(=O)[C-]1CC1	48.3
[CH2]C(=O)CC(=O)Cl	[CH2-]C(=O)CC(=O)Cl	56.1
CC(=O)[CH]C(=O)Cl	CC(=O)[CH-]C(=O)Cl	80.4
[CH2]C(=O)CC(=O)N(C)C	[CH2-]C(=O)CC(=O)N(C)C	49.7
CC(=O)[CH]C(=O)N(C)C	CC(=O)[CH-]C(=O)N(C)C	58.6
CC(=O)[CH]C(=O)[N+](=O)[O-]	CC(=O)[CH-]C(=O)[N+](=O)[O-]	89.1